Bonds broken and formed, computed (gas phase, 298.15 K, bond dissociation enthalpies in kJ/mol, from a machine-learned potential, ±2 kJ/mol)

C=COC([SiH3])C=CCC(C)=O + [H][H] (hydrogen) -> C=COC[SiH3] + C=CCC(C)=O: ΔH -22.9 kJ/mol
  broken: C-C in C=COC([SiH3])C=CCC(C)=O 392.3, H-H in [H][H] (hydrogen) 435.4
  formed: C-H in C=COC[SiH3] 386.7, C-H in C=CCC(C)=O 463.9

C=COCC=CC#CC + C (methane) -> CC#CC=CCOC + C=C (ethylene): ΔH 48.2 kJ/mol
  broken: O-C in C=COCC=CC#CC 422.3, C-H in C (methane) 438.0
  formed: O-C in CC#CC=CCOC 350.0, C-H in C=C (ethylene) 462.1

C=COCC=CC#N + OO (hydrogen peroxide) -> N#CC=CCOO + C=CO (vinyl alcohol): ΔH -11.4 kJ/mol
  broken: O-C in C=COCC=CC#N 423.9, O-O in OO (hydrogen peroxide) 209.5
  formed: O-O in N#CC=CCOO 186.0, C-O in C=CO (vinyl alcohol) 458.8

C=COCC=CC(=O)O + O (water) -> C=C(O)OCC=CC(=O)O + [H][H] (hydrogen): ΔH 48.6 kJ/mol
  broken: C-H in C=COCC=CC(=O)O 460.9, O-H in O (water) 496.4
  formed: C-O in C=C(O)OCC=CC(=O)O 473.3, H-H in [H][H] (hydrogen) 435.4